A relaxed molecule: calculated positions (Å); atoms in the order of the SMILES, hydrogens last

C=C[C@H](O/C=C/[C@H]1CO1)C(C)=O

{"atoms": ["C", "C", "C", "O", "C", "C", "C", "C", "O", "C", "C", "O", "H", "H", "H", "H", "H", "H", "H", "H", "H", "H", "H", "H"],
 "positions": [[-3.807, 0.783, -0.147], [-2.616, 0.824, -0.74], [-1.356, 0.354, -0.083], [-0.313, 1.208, -0.528], [0.877, 1.086, 0.115], [1.19, 0.235, 1.096], [2.549, 0.233, 1.685], [3.704, -0.322, 0.969], [3.513, 1.092, 1.081], [-1.098, -1.109, -0.47], [-0.471, -1.362, -1.81], [-1.436, -1.992, 0.284], [-4.7, 1.096, -0.665], [-3.916, 0.427, 0.869], [-2.508, 1.18, -1.757], [-1.452, 0.393, 1.004], [1.602, 1.789, -0.267], [0.484, -0.473, 1.506], [2.593, 0.224, 2.768], [4.549, -0.711, 1.522], [3.546, -0.721, -0.024], [-1.003, -0.813, -2.587], [-0.485, -2.426, -2.018], [0.555, -0.995, -1.804]]}